Reaction thermochemistry, calculated (isolated molecules, 298.15 K, ±0.9 kcal/mol):

reaction	type	ΔH (kcal/mol)
COOc1ncccc1-c1ccccc1 + O[N+](=O)[O-] = COOc1nc([N+](=O)[O-])ccc1-c1ccccc1 + O	nitration of the aromatic ring with nitric acid	-29.1
COP(=O)(OC)Oc1ccccn1 + O = COP(=O)(O)OC + Oc1ccccn1	hydrolysis of the phosphate	-5.0